Enthalpies of isomers of C18H28N2O3Si, computed (isolated molecules, 298.15 K, from a machine-learned potential, ±4 kJ/mol)

isomer,enthalpy above the lowest of these (kJ/mol)
C[Si](C)(COC(=O)c1cccnn1)[C@H]1CC[C@@H]2CCCCC[C@H]2O1,0.0
C[Si](C)(C)[C@H]1C[C@@H](NC(=O)c2ccno2)C[C@@H]1CC(=O)C1CCC1,20.2